**Computed conformers (gas phase, atoms numbered as in the SMILES, hydrogens last, machine-learned potential, ±0.004 eV)**

**CN(C)[C@@H]1CCCC[C@H](NC(=O)c2cccs2)C1**

conformer: shape | ΔE (eV)
- 1: C1-N2-C4-C5 -164°; C8-C9-N10-C11 75°; C9-N10-C11-O12 3°; N10-C11-C13-C14 -6° | 0.000
- 2: C1-N2-C4-C5 56°; C8-C9-N10-C11 77°; C9-N10-C11-O12 1°; N10-C11-C13-C14 4° | 0.006
- 3: C1-N2-C4-C5 -74°; C8-C9-N10-C11 162°; C9-N10-C11-O12 -2°; N10-C11-C13-C14 -171° | 0.021
- 4: C1-N2-C4-C5 64°; C8-C9-N10-C11 165°; C9-N10-C11-O12 -3°; N10-C11-C13-C14 175° | 0.024
- 5: C1-N2-C4-C5 -178°; C8-C9-N10-C11 162°; C9-N10-C11-O12 -5°; N10-C11-C13-C14 0° | 0.026

**CN(C)[C@@H]1CCCC[C@@H](Oc2cccnc2)C1**

- 1: C1-N2-C4-C5 -157°; C8-C9-O10-C11 -164°; C9-O10-C11-C12 14° | 0.000
- 2: C1-N2-C4-C5 -51°; C8-C9-O10-C11 -162°; C9-O10-C11-C12 -170° | 0.003
- 3: C1-N2-C4-C5 -52°; C8-C9-O10-C11 -163°; C9-O10-C11-C12 12° | 0.009
- 4: C1-N2-C4-C5 -71°; C8-C9-O10-C11 -77°; C9-O10-C11-C12 -177° | 0.052
- 5: C1-N2-C4-C5 -170°; C8-C9-O10-C11 -161°; C9-O10-C11-C12 8° | 0.055